Bonds broken and formed (calculated, isolated molecules, 298.15 K, bond dissociation enthalpies in kcal/mol, ±0.6 kcal/mol)

COc1ccc(CC(N)c2ccco2)cc1 + ClCl (chlorine) → COc1ccc(CC(N)c2ccco2)cc1Cl + Cl (hydrogen chloride)
Broken: C-H in COc1ccc(CC(N)c2ccco2)cc1 112.4, Cl-Cl in ClCl (chlorine) 57.8
Formed: C-Cl in COc1ccc(CC(N)c2ccco2)cc1Cl 95.3, H-Cl in Cl (hydrogen chloride) 103.0
ΔH = 170.2 - 198.3 = -28.1 kcal/mol

CP(C)CC(N)c1ccncc1 + [H][H] (hydrogen) → c1ccncc1 (pyridine) + CP(C)CCN
Broken: C-C in CP(C)CC(N)c1ccncc1 94.8, H-H in [H][H] (hydrogen) 104.1
Formed: C-H in c1ccncc1 (pyridine) 111.9, C-H in CP(C)CCN 90.2
ΔH = 198.9 - 202.1 = -3.2 kcal/mol